Geometry, computed (isolated molecules, Å, at the energy minimum)

17
C8H6ClNO
C 1.2718 1.5688 1.3925
C -0.1785 0.5949 -0.2326
H 2.3078 0.1801 2.6511
O -2.1893 -1.1429 -2.4642
C 1.6055 0.2813 1.8362
H -0.6001 -2.6953 -0.5686
C 1.0587 -0.8540 1.2576
H 1.3317 -1.8362 1.6164
Cl -0.0753 3.2861 -0.2427
N -1.0777 0.4823 -1.2656
H -2.2645 -2.0970 -2.5288
C 0.1502 -0.7065 0.2049
H -1.5050 1.2386 -1.7674
H 1.7074 2.4427 1.8532
C -0.5982 -1.6204 -0.6145
C -1.3189 -0.8462 -1.4788
C 0.3745 1.7236 0.3514

Structure: Oc1cc2cccc(Cl)c2[nH]1

20
C6H10N2O2
H 1.1173 1.9838 -1.2479
H 0.5363 -1.4829 2.4848
H 2.3005 -0.0892 -0.9312
N 0.8808 0.2638 1.5572
H 3.1505 0.5477 0.2991
C 0.2329 -0.8204 1.6785
C 1.5946 1.7013 -0.3115
H -1.0531 -2.3484 0.9322
C -0.8925 -0.9272 -0.6214
O 0.1607 -0.9352 -1.2210
C -0.9526 -1.2628 0.8594
C 0.4881 1.2286 0.6098
O -0.6278 1.7038 0.6081
H 1.9932 2.6179 0.1283
H -1.8543 -0.8322 1.2989
C -2.1977 -0.6030 -1.2819
N 2.6781 0.7752 -0.5649
H -2.5097 0.3789 -0.9208
H -2.9661 -1.3206 -0.9952
H -2.0792 -0.5792 -2.3602

Structure: CC(=O)C/C=N\C(=O)CN

15
C5H7N3
N 2.0228 0.2148 1.7689
C 0.9057 -0.3500 1.3060
H -1.9265 0.4114 -0.3342
H -1.6003 -1.0335 0.6071
H -0.1037 2.1764 -0.6125
C -1.1793 -0.3583 -0.1384
H -0.4656 -0.4676 -2.1840
H 0.7026 -1.3459 1.6796
C 0.0529 0.2840 0.4185
N 2.3528 1.4332 1.3752
H -1.7867 -1.5802 -1.8206
C -0.8795 -1.1289 -1.4241
N 1.5903 2.1097 0.5332
C 0.4700 1.5561 0.0650
H -0.1555 -1.9213 -1.2397

Structure: CCc1cnnnc1

9
C3H2F2N2
N 0.7357 -0.6160 -0.7464
C -0.8379 0.3333 0.4802
N 1.4101 0.2733 0.0302
F -1.3933 -1.3903 -1.1559
C 0.4572 0.8188 0.7444
F 0.7562 1.7494 1.6303
H 1.2283 -1.1834 -1.4095
H -1.7756 0.6068 0.9215
C -0.5807 -0.5918 -0.4948

Structure: Fc1cc(F)[nH]n1

45
C15H25NO3S
H 1.2561 -0.9936 -0.8505
C 1.6877 2.1710 -1.2695
H 0.8528 0.9437 2.6378
H -1.9953 -3.4461 -2.9822
H 2.6047 1.5123 -3.1183
C 0.8270 -0.0007 -0.9759
H -2.3579 -2.3864 1.3514
C 1.9048 2.2817 -2.7935
C -1.4581 -2.6421 0.7945
H 1.0355 2.2929 -3.4464
H 0.7126 -0.8944 4.1604
O 1.8541 0.9205 -0.6489
C 2.8478 3.1441 -1.0577
H 3.5206 3.8342 -3.1053
H 1.7796 -0.0026 1.4908
O -2.7933 -2.9700 -1.1298
C -0.3470 -0.3690 1.3228
C -1.5388 0.1453 2.1421
H -1.0629 2.2466 1.8907
C -0.4208 0.1840 -0.1081
S -1.9159 -0.4874 -0.9152
H -3.0430 -2.0089 -2.9582
H -1.2948 -3.7186 0.8722
C -0.2468 -1.9085 1.3319
H 2.7702 3.8698 -0.2523
H 1.9549 4.4633 -2.5673
C 1.0182 -1.1982 3.1604
C -1.6616 -2.3029 -0.6659
N 0.1381 -2.2864 2.6857
H 0.7340 2.6295 -0.9842
O -2.1165 -0.5488 2.9526
H -0.6267 1.2548 -0.0847
C 0.9141 -0.0288 2.1484
H 2.0481 -1.5475 3.2211
H -0.7072 -2.2587 3.2403
C -1.9322 1.5966 1.9817
H -0.7831 -2.5954 -1.2545
H -2.5306 1.8884 2.8392
C 2.6358 3.6163 -2.5148
C -2.8946 -3.0065 -2.5423
H 3.7740 2.5801 -0.9597
H -3.7527 -3.6287 -2.7759
H 0.6020 -2.1602 0.6835
H 0.5412 0.1107 -2.0252
H -2.5341 1.7044 1.0790

Structure: CO[C@@H]1C[C@@H]2NCC[C@@]2(C(C)=O)[C@@H](COC2CCC2)S1

45
C15H25NO3S
S -1.7970 -1.6005 -0.0425
H 0.0432 -0.9703 -1.4446
C -0.5701 2.8346 -2.0512
H 0.2780 5.6932 -1.2672
H -0.4164 3.6188 -0.0378
H 1.5800 -2.0702 -0.2426
C 0.0071 0.3365 1.7615
C -0.3212 -0.3709 3.0467
C 0.6065 -0.3842 0.5311
H 3.8887 -0.4052 0.6001
C 1.2222 -1.7723 0.7602
H -0.9948 5.4182 -2.4678
H -0.1117 -2.7228 2.2016
O -1.6080 -4.1498 0.6908
H -1.5545 1.3238 -0.2485
C 2.9462 -0.2195 1.1183
H 1.7828 1.4434 0.2425
H -1.1850 -1.0165 2.8916
H -0.3738 -3.3891 -0.7629
H -1.9439 -5.0071 -1.1660
C -0.2900 4.9327 -1.7954
N 2.3428 -1.4696 1.6408
C -2.4955 -4.6677 -0.2852
C 0.3205 -2.9003 1.2223
C -0.4433 -0.5009 -0.5837
H -0.5612 0.3804 3.7936
H -3.0018 -5.5115 0.1728
H 0.6974 3.9098 -3.5800
H -1.8604 0.5331 -1.8103
H 0.5200 -0.9813 3.3679
C -0.9747 3.8351 -0.9477
C -1.0862 0.7837 -1.0749
H 1.4341 3.6013 -1.9882
H 3.1499 0.4583 1.9473
H 2.1469 0.1406 -0.8814
O -0.0818 1.5728 -1.6740
H 0.9009 -3.8254 1.2807
H -1.3687 2.7239 -2.7953
H 3.0133 -2.2251 1.6608
O -0.1909 1.5313 1.6633
C -0.7918 -3.1246 0.2176
C 0.5052 3.8182 -2.5140
H -3.2300 -3.9219 -0.5916
H -2.0306 3.9482 -0.7130
C 1.8973 0.3688 0.1545

Structure: CO[C@@H]1C[C@@H]2NCC[C@@]2(C(C)=O)[C@H](COC2CCC2)S1